# Dissociation curves (computed, gas phase, molecules kept rigid in the shapes that they have in contact, zero with the same shapes far apart, ±0.1 kcal/mol)

## CCC/N=N/C and methanethiol (CS), C···S

distance (Å),interaction energy (kcal/mol)
3.53,-2.1
3.73,-3.0
3.93,-3.3
4.13,-3.1
4.33,-2.8
4.63,-2.3
4.93,-1.8
5.43,-1.1
5.93,-0.7
6.93,-0.3
7.93,-0.1
9.93,0.0

## N=C(N)CN and acetamide (CC(N)=O), N···H

distance (Å),interaction energy (kcal/mol)
1.54,-7.1
1.74,-12.6
1.94,-13.8
2.14,-13.1
2.34,-11.6
2.64,-9.2
2.94,-7.0
3.44,-4.5
3.94,-2.9
4.94,-1.4
5.94,-0.7
7.94,-0.3